**Proton affinities (calculated, isolated molecules, 298.15 K, ±0.5 kcal/mol)**

**CC#CC(O)(C#N)Cc1ccc(OC)cc1**

ion formed,atom,proton affinity (kcal/mol)
CC#CC(O)(C#[NH+])Cc1ccc(OC)cc1,N,195.4
CC#CC(O)(C#N)Cc1ccc([OH+]C)cc1,O,190.3
CC#CC([OH2+])(C#N)Cc1ccc(OC)cc1,O,189.2

**CC(=O)OC(Br)C[N+](=O)[O-]**

ion formed,atom,proton affinity (kcal/mol)
CC(=[OH+])OC(Br)C[N+](=O)[O-],O,189.4

**NC(=O)CCc1cccc(CO)c1**

ion formed,atom,proton affinity (kcal/mol)
NC(=[OH+])CCc1cccc(CO)c1,O,218.7
NC(=O)CCc1cccc(C[OH2+])c1,O,213.3

**CN(C)c1cc(C(F)(F)F)[nH]n1**

ion formed,atom,proton affinity (kcal/mol)
C[NH+](C)c1cc(C(F)(F)F)[nH]n1,N,217.5
CN(C)c1cc(C(F)(F)F)[nH][nH+]1,N,217.4

**CN(C)c1c[nH]c(CCO)c1S(N)(=O)=O**

ion formed,atom,proton affinity (kcal/mol)
C[NH+](C)c1c[nH]c(CCO)c1S(N)(=O)=O,N,235.3

**C#CC=C=CN**

ion formed,atom,proton affinity (kcal/mol)
C#CC=C=C[NH3+],N,207.6

**CSc1csc(CN)n1**

ion formed,atom,proton affinity (kcal/mol)
CSc1csc(CN)[nH+]1,N,227.8
CSc1csc(C[NH3+])n1,N,221.9
C[SH+]c1csc(CN)n1,S,200.0

**CC(=O)Nc1cc(C(=O)O)on1**

ion formed,atom,proton affinity (kcal/mol)
CC(=O)Nc1cc(C(=O)O)o[nH+]1,N,211.3
CC(=[OH+])Nc1cc(C(=O)O)on1,O,208.7
CC(=O)Nc1cc(C(O)=[OH+])on1,O,192.4
CC(=O)Nc1cc(C(=O)[OH2+])on1,O,171.5